**Enthalpies of isomers, calculated (gas phase, 298.15 K)**

**C9H16 (±1.7 kJ/mol)**

| isomer | relative enthalpy (kJ/mol) |
| --- | --- |
| C=C/C=C/CC(C)(C)C | 11 |
| C=CC/C=C/CC(C)C | 37 |
| C=C(C)/C=C/C(C)(C)C | 0 |

**C6H8BNO3 (±2 kJ/mol)**

| isomer | relative enthalpy (kJ/mol) |
| --- | --- |
| N#CCCC(=O)/C=C\B(O)O | 75 |
| COc1ncccc1B(O)O | 0 |
| C#CC[C@](O)(C#N)CB(O)O | 188 |
| CC#C[C@H]1NC(=O)[C@@H]1B(O)O | 171 |

**C5H8FN3 (±0.8 kJ/mol)**

| isomer | relative enthalpy (kJ/mol) |
| --- | --- |
| N#C[C@H]1C[C@@H](F)N1CN | 0 |
| N#C[C@H]1C[C@H](F)N1CN | 0 |

**C12H13F3N4O4S (±1.4 kJ/mol)**

| isomer | relative enthalpy (kJ/mol) |
| --- | --- |
| C#C[C@H](c1cc(SC)nnn1)[C@](O)(/C=N\O)O[C@H](C)OC(F)(F)F | 9 |
| C#C[C@H](c1cc(SC)nnn1)[C@](O)(/C=N/O)O[C@@H](C)OC(F)(F)F | 3 |
| C#C[C@H](c1cc(SC)nnn1)[C@@](O)(/C=N/O)O[C@H](C)OC(F)(F)F | 0 |
| C#C[C@H](c1cc(SC)nnn1)[C@@](O)(/C=N/O)O[C@@H](C)OC(F)(F)F | 12 |